**Calculated tautomeric equilibria (isolated molecules, 298.15 K, from a machine-learned potential, ±0.7 kcal/mol)**

{"tautomer_a": "CC(=O)Nc1cccc2cc(OC(C)=O)[nH]c12", "tautomer_b": "C=C(O)Oc1cc2cccc(NC(C)=O)c2[nH]1", "delta_h_a_to_b_kcal_per_mol": 25.3, "delta_g_a_to_b_kcal_per_mol": 26.0, "b_at_equilibrium": "<1"}
{"tautomer_a": "CC(=O)Nc1cccc2cc(OC(C)=O)[nH]c12", "tautomer_b": "C=C(O)Nc1cccc2cc(OC(=C)O)[nH]c12", "delta_h_a_to_b_kcal_per_mol": 50.6, "delta_g_a_to_b_kcal_per_mol": 51.7, "b_at_equilibrium": "<1"}
{"tautomer_a": "CC(=O)Nc1cccc2cc(OC(C)=O)[nH]c12", "tautomer_b": "C=C(O)Oc1cc2cccc(N=C(C)O)c2[nH]1", "delta_h_a_to_b_kcal_per_mol": 37.1, "delta_g_a_to_b_kcal_per_mol": 37.9, "b_at_equilibrium": "<1"}
{"tautomer_a": "CC(=O)Nc1cccc2cc(OC(C)=O)[nH]c12", "tautomer_b": "C=C(O)Nc1cccc2cc(OC(C)=O)[nH]c12", "delta_h_a_to_b_kcal_per_mol": 25.3, "delta_g_a_to_b_kcal_per_mol": 25.8, "b_at_equilibrium": "<1"}